## Bond lengths and angles (calculated, isolated molecules, atoms numbered as in the SMILES, hydrogens last)

### CO/C=C/C(=O)OCc1ccc(OC)cc1

bond: length (Å)
C1-O2: 1.420
O2-C3: 1.336
C3=C4: 1.341
C4-C5: 1.467
C5=O6: 1.210
C5-O7: 1.348
O7-C8: 1.445
C8-C9: 1.497
C9:C10: 1.398
C10:C11: 1.382
C11:C12: 1.396
C12-O13: 1.359
O13-C14: 1.414
C12:C15: 1.392
C15:C16: 1.394
C16:C9: 1.389
C1-H17: 1.084
C1-H18: 1.090
C1-H19: 1.090
C3-H20: 1.081
C4-H21: 1.077
C8-H22: 1.087
C8-H23: 1.087
C10-H24: 1.082
C11-H25: 1.080
C14-H26: 1.085
C14-H27: 1.091
C14-H28: 1.091
C15-H29: 1.079
C16-H30: 1.081

angle: value (degrees)
C1-O2-C3: 116.1
O2-C3-C4: 127.5
C3-C4-C5: 117.9
C4-C5-O6: 125.9
C4-C5-O7: 110.4
O6-C5-O7: 123.7
C5-O7-C8: 115.5
O7-C8-C9: 111.6
C8-C9-C10: 120.3
C8-C9-C16: 121.2
C10-C9-C16: 118.5
C9-C10-C11: 121.1
C10-C11-C12: 119.8
C11-C12-O13: 115.7

### CO/C=C\C(=O)OCc1ccc([N+](=O)[O-])cc1

bond: length (Å)
C1-O2: 1.425
O2-C3: 1.340
C3=C4: 1.342
C4-C5: 1.465
C5=O6: 1.208
C5-O7: 1.347
O7-C8: 1.424
C8-C9: 1.502
C9:C10: 1.393
C10:C11: 1.390
C11:C12: 1.384
C12-N13: 1.467
N13=O14: 1.222
N13-O15: 1.223
C12:C16: 1.387
C16:C17: 1.386
C17:C9: 1.396
C1-H18: 1.084
C1-H19: 1.090
C1-H20: 1.090
C3-H21: 1.085
C4-H22: 1.078
C8-H23: 1.091
C8-H24: 1.090
C10-H25: 1.080
C11-H26: 1.078
C16-H27: 1.078
C17-H28: 1.082

angle: value (degrees)
C1-O2-C3: 114.0
O2-C3-C4: 125.6
C3-C4-C5: 128.2
C4-C5-O6: 123.8
C4-C5-O7: 113.2
O6-C5-O7: 123.0
C5-O7-C8: 114.9
O7-C8-C9: 108.3
C8-C9-C10: 121.8
C8-C9-C17: 118.6
C10-C9-C17: 119.6
C9-C10-C11: 120.2
C10-C11-C12: 118.8
C11-C12-N13: 118.9

### COC/C=C/C(=O)OCC(=O)OC

bond: length (Å)
C1-O2: 1.414
O2-C3: 1.405
C3-C4: 1.496
C4=C5: 1.332
C5-C6: 1.473
C6=O7: 1.205
C6-O8: 1.354
O8-C9: 1.413
C9-C10: 1.514
C10=O11: 1.199
C10-O12: 1.338
O12-C13: 1.433
C1-H14: 1.086
C1-H15: 1.093
C1-H16: 1.092
C3-H17: 1.092
C3-H18: 1.097
C4-H19: 1.085
C5-H20: 1.080
C9-H21: 1.088
C9-H22: 1.087
C13-H23: 1.087
C13-H24: 1.083
C13-H25: 1.086

angle: value (degrees)
C1-O2-C3: 112.3
O2-C3-C4: 114.1
C3-C4-C5: 124.4
C4-C5-C6: 119.9
C5-C6-O7: 126.5
C5-C6-O8: 110.6
O7-C6-O8: 122.9
C6-O8-C9: 114.0
O8-C9-C10: 111.1
C9-C10-O11: 125.5
C9-C10-O12: 109.6
O11-C10-O12: 124.9
C10-O12-C13: 114.3